Conformers (calculated, gas phase, atoms numbered as in the SMILES, hydrogens last, from a machine-learned potential, ±0.4 kJ/mol)

CS(=O)(=O)[C@]12NCC[C@@H]1CCC[C@H]2CCCc1ccccc1:

{"conformer": "1", "shape": "C1-S2-C5-N6 -57°; C12-C13-C14-C15 -142°; C13-C14-C15-C16 -164°; C14-C15-C16-C17 65°; C15-C16-C17-C18 -105°; S2 on C5 axial; N6 on C5 equatorial; C8 on C9 equatorial; C14 on C13 axial", "delta_e_kj_per_mol": 0.0}
{"conformer": "2", "shape": "C1-S2-C5-N6 -88°; C12-C13-C14-C15 -147°; C13-C14-C15-C16 75°; C14-C15-C16-C17 -79°; C15-C16-C17-C18 -69°; S2 on C5 axial; N6 on C5 equatorial; C8 on C9 equatorial; C14 on C13 axial", "delta_e_kj_per_mol": 7.2}
{"conformer": "3", "shape": "C1-S2-C5-N6 -52°; C12-C13-C14-C15 -56°; C13-C14-C15-C16 -54°; C14-C15-C16-C17 -52°; C15-C16-C17-C18 130°", "delta_e_kj_per_mol": 8.6}
{"conformer": "4", "shape": "C1-S2-C5-N6 -92°; C12-C13-C14-C15 -152°; C13-C14-C15-C16 55°; C14-C15-C16-C17 49°; C15-C16-C17-C18 -116°; S2 on C5 axial; N6 on C5 equatorial; C8 on C9 equatorial; C14 on C13 axial", "delta_e_kj_per_mol": 12.2}
{"conformer": "5", "shape": "C1-S2-C5-N6 -58°; C12-C13-C14-C15 -61°; C13-C14-C15-C16 -168°; C14-C15-C16-C17 63°; C15-C16-C17-C18 -107°", "delta_e_kj_per_mol": 13.6}

CS(=O)(=O)[C@]12NCC[C@@H]1CCC[C@@H]2CCCc1ccccc1:

{"conformer": "1", "shape": "C1-S2-C5-N6 -39°; C12-C13-C14-C15 71°; C13-C14-C15-C16 179°; C14-C15-C16-C17 -57°; C15-C16-C17-C18 105°; S2 on C5 axial; N6 on C5 equatorial; C8 on C9 equatorial; C14 on C13 equatorial", "delta_e_kj_per_mol": 0.0}
{"conformer": "2", "shape": "C1-S2-C5-N6 -163°; C12-C13-C14-C15 173°; C13-C14-C15-C16 -168°; C14-C15-C16-C17 -56°; C15-C16-C17-C18 135°; S2 on C5 axial; N6 on C5 equatorial; C8 on C9 equatorial; C14 on C13 equatorial", "delta_e_kj_per_mol": 4.2}
{"conformer": "3", "shape": "C1-S2-C5-N6 -42°; C12-C13-C14-C15 167°; C13-C14-C15-C16 -64°; C14-C15-C16-C17 -56°; C15-C16-C17-C18 108°; S2 on C5 axial; N6 on C5 equatorial; C8 on C9 equatorial; C14 on C13 equatorial", "delta_e_kj_per_mol": 4.8}
{"conformer": "4", "shape": "C1-S2-C5-N6 75°; C12-C13-C14-C15 65°; C13-C14-C15-C16 174°; C14-C15-C16-C17 179°; C15-C16-C17-C18 -91°; S2 on C5 axial; N6 on C5 equatorial; C8 on C9 equatorial; C14 on C13 equatorial", "delta_e_kj_per_mol": 6.2}
{"conformer": "5", "shape": "C1-S2-C5-N6 74°; C12-C13-C14-C15 170°; C13-C14-C15-C16 -57°; C14-C15-C16-C17 -179°; C15-C16-C17-C18 -93°; S2 on C5 axial; N6 on C5 equatorial; C8 on C9 equatorial; C14 on C13 equatorial", "delta_e_kj_per_mol": 7.5}

C=C[C@H](OC(=O)CSC)OC(F)(F)F:

{"conformer": "1", "shape": "C1-C2-C3-O4 -112°; C2-C3-O4-C5 93°; C3-O4-C5-O6 3°; O4-C5-C7-S8 90°; C5-C7-S8-C9 69°", "delta_e_kj_per_mol": 0.0}
{"conformer": "2", "shape": "C1-C2-C3-O4 -119°; C2-C3-O4-C5 127°; C3-O4-C5-O6 -5°; O4-C5-C7-S8 161°; C5-C7-S8-C9 71°", "delta_e_kj_per_mol": 4.0}
{"conformer": "3", "shape": "C1-C2-C3-O4 -124°; C2-C3-O4-C5 161°; C3-O4-C5-O6 -7°; O4-C5-C7-S8 -86°; C5-C7-S8-C9 -67°", "delta_e_kj_per_mol": 4.1}
{"conformer": "4", "shape": "C1-C2-C3-O4 -113°; C2-C3-O4-C5 98°; C3-O4-C5-O6 -2°; O4-C5-C7-S8 -177°; C5-C7-S8-C9 -67°", "delta_e_kj_per_mol": 5.5}
{"conformer": "5", "shape": "C1-C2-C3-O4 -9°; C2-C3-O4-C5 155°; C3-O4-C5-O6 -8°; O4-C5-C7-S8 -87°; C5-C7-S8-C9 -68°", "delta_e_kj_per_mol": 6.3}